## Computed reaction energies (isolated molecules, 298.15 K, ±0.7 kcal/mol)

reaction: type, ΔH (kcal/mol), ΔG (kcal/mol)
C=C(C)CC=C=CC(C)=O + O → C=C(C)CCC(O)=CC(C)=O: addition of water to the C=C bond, -35.9, -23.8
C=C(C)CC=C=CC(C)=O + C=CC=C → C=C(C)CC=C1CC=CCC1C(C)=O: Diels-Alder reaction with 1,3-butadiene, -48.0, -32.8
C[Si](C)(C)[SiH2]CC1CCC1 + [H][H] → CCC(C)C[SiH2][Si](C)(C)C: opening of the four-membered ring with hydrogen, -34.6, -27.2
C[Si](C)(C)[SiH2]CC1CCC1 + ClCl → C[Si](C)(C)[SiH2]CC1CC(Cl)C1 + Cl: chlorination of a saturated carbon, -32.3, -31.5